Conformers (computed, gas phase, atoms numbered as in the SMILES, hydrogens last, ±0.004 eV):

COC(=O)[C@@H]1CCO[C@H]2CCN[C@@H]21:

{"conformer": "1", "shape": "C1-O2-C3-O4 0°; O2-C3-C5-C6 -59°; C3 on C5 axial; C10 on C9 equatorial; N12 on C13 equatorial; hydrogen bond N12-H···O4 2.23 Å", "relative_energy_ev": 0.000}
{"conformer": "2", "shape": "C1-O2-C3-O4 4°; O2-C3-C5-C6 -145°; C3 on C5 axial; C10 on C9 equatorial; N12 on C13 equatorial", "relative_energy_ev": 0.014}
{"conformer": "3", "shape": "C1-O2-C3-O4 -1°; O2-C3-C5-C6 -174°; C3 on C5 axial; C10 on C9 equatorial; N12 on C13 equatorial", "relative_energy_ev": 0.036}
{"conformer": "4", "shape": "C1-O2-C3-O4 -2°; O2-C3-C5-C6 46°; C3 on C5 axial; C10 on C9 equatorial; N12 on C13 equatorial", "relative_energy_ev": 0.083}
{"conformer": "5", "shape": "C1-O2-C3-O4 5°; O2-C3-C5-C6 -150°", "relative_energy_ev": 0.201}

ClCCCc1ccncc1:

{"conformer": "1", "shape": "Cl1-C2-C3-C4 -63°; C2-C3-C4-C5 -60°; C3-C4-C5-C6 102°", "relative_energy_ev": 0.000}
{"conformer": "2", "shape": "Cl1-C2-C3-C4 -64°; C2-C3-C4-C5 -178°; C3-C4-C5-C6 -86°", "relative_energy_ev": 0.037}
{"conformer": "3", "shape": "Cl1-C2-C3-C4 -178°; C2-C3-C4-C5 -62°; C3-C4-C5-C6 110°", "relative_energy_ev": 0.054}
{"conformer": "4", "shape": "Cl1-C2-C3-C4 -180°; C2-C3-C4-C5 180°; C3-C4-C5-C6 88°", "relative_energy_ev": 0.061}
{"conformer": "5", "shape": "Cl1-C2-C3-C4 -180°; C2-C3-C4-C5 -180°; C3-C4-C5-C6 1°", "relative_energy_ev": 0.096}

COc1cnnc(CO)c1Cc1ccc(Cl)c(N)c1:

{"conformer": "1", "shape": "C1-O2-C3-C4 2°; N6-C7-C8-O9 0°; C7-C8-O9-H26 0°; C7-C10-C11-C12 80°; C10-C11-C12-C13 54°; hydrogen bond O9-H···N6 1.96 Å", "relative_energy_ev": 0.000}
{"conformer": "2", "shape": "C1-O2-C3-C4 -3°; N6-C7-C8-O9 1°; C7-C8-O9-H26 -1°; C7-C10-C11-C12 -78°; C10-C11-C12-C13 127°; hydrogen bond O9-H···N6 1.96 Å", "relative_energy_ev": 0.011}
{"conformer": "3", "shape": "C1-O2-C3-C4 -2°; N6-C7-C8-O9 5°; C7-C8-O9-H26 -6°; C7-C10-C11-C12 107°; C10-C11-C12-C13 130°; hydrogen bond O9-H···N6 1.95 Å", "relative_energy_ev": 0.012}
{"conformer": "4", "shape": "C1-O2-C3-C4 -2°; N6-C7-C8-O9 6°; C7-C8-O9-H26 -7°; C7-C10-C11-C12 106°; C10-C11-C12-C13 -46°; hydrogen bond O9-H···N6 1.95 Å", "relative_energy_ev": 0.017}
{"conformer": "5", "shape": "C1-O2-C3-C4 -1°; N6-C7-C8-O9 110°; C7-C8-O9-H26 -66°; C7-C10-C11-C12 -80°; C10-C11-C12-C13 -56°", "relative_energy_ev": 0.066}

c1ccc(CC[C@@H]2CCC[C@@H]3COCC[C@@H]3CC2)cc1:

{"conformer": "1", "shape": "C3-C4-C5-C6 113°; C4-C5-C6-C7 -57°; C5-C6-C7-C8 -69°; C10 on C11 axial; C17 on C16 equatorial", "relative_energy_ev": 0.000}
{"conformer": "2", "shape": "C3-C4-C5-C6 91°; C4-C5-C6-C7 -180°; C5-C6-C7-C8 -71°; C10 on C11 axial; C17 on C16 equatorial", "relative_energy_ev": 0.038}
{"conformer": "3", "shape": "C3-C4-C5-C6 -85°; C4-C5-C6-C7 176°; C5-C6-C7-C8 -176°; C10 on C11 axial; C17 on C16 equatorial", "relative_energy_ev": 0.047}
{"conformer": "4", "shape": "C3-C4-C5-C6 116°; C4-C5-C6-C7 -58°; C5-C6-C7-C8 -59°; C10 on C11 axial; C17 on C16 equatorial", "relative_energy_ev": 0.075}
{"conformer": "5", "shape": "C3-C4-C5-C6 64°; C4-C5-C6-C7 60°; C5-C6-C7-C8 -169°; C10 on C11 axial; C17 on C16 equatorial", "relative_energy_ev": 0.084}

c1ccc(CC[C@@H]2CCC[C@H]3COCC[C@@H]3CC2)cc1:

{"conformer": "1", "shape": "C3-C4-C5-C6 112°; C4-C5-C6-C7 -55°; C5-C6-C7-C8 -61°; C10 on C11 equatorial; C17 on C16 equatorial", "relative_energy_ev": 0.000}
{"conformer": "2", "shape": "C3-C4-C5-C6 111°; C4-C5-C6-C7 -54°; C5-C6-C7-C8 -63°; C10 on C11 equatorial; C17 on C16 equatorial", "relative_energy_ev": 0.008}
{"conformer": "3", "shape": "C3-C4-C5-C6 -93°; C4-C5-C6-C7 -178°; C5-C6-C7-C8 67°; C10 on C11 equatorial; C17 on C16 equatorial", "relative_energy_ev": 0.037}
{"conformer": "4", "shape": "C3-C4-C5-C6 131°; C4-C5-C6-C7 -83°; C5-C6-C7-C8 -177°; C10 on C11 equatorial; C17 on C16 equatorial", "relative_energy_ev": 0.045}
{"conformer": "5", "shape": "C3-C4-C5-C6 107°; C4-C5-C6-C7 -66°; C5-C6-C7-C8 -152°; C10 on C11 equatorial; C17 on C16 equatorial", "relative_energy_ev": 0.052}

O=C(Cc1ccnnn1)c1cc(NO)c(B(O)O)nn1:

{"conformer": "1", "shape": "O1-C2-C3-C4 126°; C2-C3-C4-C5 147°; O1-C2-C10-C11 -15°; C11-C12-N13-O14 25°; C12-N13-O14-H27 -118°; hydrogen bond N13-H···O17 2.08 Å; hydrogen bond O18-H···N19 2.19 Å", "relative_energy_ev": 0.000}
{"conformer": "2", "shape": "O1-C2-C3-C4 -9°; C2-C3-C4-C5 67°; O1-C2-C10-C11 8°; C11-C12-N13-O14 -26°; C12-N13-O14-H27 119°; hydrogen bond N13-H···O18 2.07 Å; hydrogen bond O17-H···N19 2.20 Å", "relative_energy_ev": 0.011}
{"conformer": "3", "shape": "O1-C2-C3-C4 7°; C2-C3-C4-C5 -62°; O1-C2-C10-C11 -7°; C11-C12-N13-O14 -25°; C12-N13-O14-H27 120°; hydrogen bond N13-H···O18 2.08 Å; hydrogen bond O17-H···N19 2.20 Å", "relative_energy_ev": 0.013}
{"conformer": "4", "shape": "O1-C2-C3-C4 92°; C2-C3-C4-C5 -66°; O1-C2-C10-C11 -166°; C11-C12-N13-O14 -27°; C12-N13-O14-H27 114°; hydrogen bond N13-H···O17 2.09 Å; hydrogen bond O18-H···N19 2.20 Å", "relative_energy_ev": 0.198}
{"conformer": "5", "shape": "O1-C2-C3-C4 126°; C2-C3-C4-C5 148°; O1-C2-C10-C11 -16°; C11-C12-N13-O14 -7°; C12-N13-O14-H27 121°; hydrogen bond O18-H···N19 2.23 Å", "relative_energy_ev": 0.251}